**Bond dissociation enthalpy by substituent, calculated (gas phase, 298.15 K, machine-learned potential, ±2 kJ/mol)**

substituent: molecule; product; bond dissociation enthalpy (kJ/mol)
methyl: CCC(N)(C#N)c1ccc(N)cc1; CCC([NH])(C#N)c1ccc(N)cc1 + [H]; 429.8
H: CC(N)(C#N)c1ccc(N)cc1; CC([NH])(C#N)c1ccc(N)cc1 + [H]; 430.1
cyclopropyl: N#CC(N)(CC1CC1)c1ccc(N)cc1; N#CC([NH])(CC1CC1)c1ccc(N)cc1 + [H]; 430.3
methoxy: COCC(N)(C#N)c1ccc(N)cc1; COCC([NH])(C#N)c1ccc(N)cc1 + [H]; 436.4
methoxycarbonyl: COC(=O)CC(N)(C#N)c1ccc(N)cc1; COC(=O)CC([NH])(C#N)c1ccc(N)cc1 + [H]; 436.8
methylsulfonyl: CS(=O)(=O)CC(N)(C#N)c1ccc(N)cc1; CS(=O)(=O)CC([NH])(C#N)c1ccc(N)cc1 + [H]; 442.6

H: COC(=O)C(C)N; C[CH]C(=O)OC + [NH2]; 333.9
fluoromethyl: COC(=O)C(N)CCF; COC(=O)[CH]CCF + [NH2]; 339.2
4-chlorophenyl: COC(=O)C(N)Cc1ccc(Cl)cc1; COC(=O)[CH]Cc1ccc(Cl)cc1 + [NH2]; 339.5
difluoromethyl: COC(=O)C(N)CC(F)F; COC(=O)[CH]CC(F)F + [NH2]; 340.0
amino: COC(=O)C(N)CN; COC(=O)[CH]CN + [NH2]; 341.0
ethynyl: C#CCC(N)C(=O)OC; C#CC[CH]C(=O)OC + [NH2]; 342.9

cyclobutyl: OCC(CC1CCC1)C1CCC1; [OH] + [CH2]C(CC1CCC1)C1CCC1; 392.2
H: OCCCC1CCC1; [OH] + [CH2]CCC1CCC1; 393.2
methylthio: CSC(CO)CC1CCC1; [CH2]C(CC1CCC1)SC + [OH]; 396.9
cyanomethyl: N#CCC(CO)CC1CCC1; [CH2]C(CC#N)CC1CCC1 + [OH]; 397.7
hydroxymethyl: OCC(CO)CC1CCC1; [OH] + [CH2]C(CO)CC1CCC1; 398.5
methoxy: COC(CO)CC1CCC1; [CH2]C(CC1CCC1)OC + [OH]; 398.7
hydroxy: OCC(O)CC1CCC1; [OH] + [CH2]C(O)CC1CCC1; 401.6